**Calculated electron affinities of radicals (gas phase, 298.15 K, from a machine-learned potential, ±0.02 eV)**

| radical | anion | electron affinity (eV) |
| --- | --- | --- |
| [C]#CCOCC(C)=O | [C-]#CCOCC(C)=O | 3.484 |
| C#CCO[CH]C(C)=O | C#CCO[CH-]C(C)=O | 1.636 |
| C#CCOCC([CH2])=O | C#CCOCC([CH2-])=O | 2.078 |